Acidities, computed (gas phase, 298.15 K, ±0.6 kcal/mol)

COc1ccc(CC(=O)C=CC(C)C)cc1

ion formed,atom,deprotonation enthalpy (kcal/mol)
COc1ccc([CH-]C(=O)C=CC(C)C)cc1,C,348.3

[N-]=[N+]=CCC(=O)CC(=O)O

ion formed,atom,deprotonation enthalpy (kcal/mol)
[N-]=[N+]=CCC(=O)[CH-]C(=O)O,C,324.5
[N-]=[N+]=CCC(=O)CC(=O)[O-],O,329.9

CC(C)(CCc1ccccc1)C(=O)O

ion formed,atom,deprotonation enthalpy (kcal/mol)
CC(C)(CCc1ccccc1)C(=O)[O-],O,339.8

C#CC=CCO

ion formed,atom,deprotonation enthalpy (kcal/mol)
[C-]#CC=CCO,C,365.8
C#CC=CC[O-],O,366.5

CNc1c(C(C)(C)CC#N)ccc(NC(C)C)c1C(C)=O

ion formed,atom,deprotonation enthalpy (kcal/mol)
C[N-]c1c(C(C)(C)CC#N)ccc(NC(C)C)c1C(C)=O,N,339.4
CNc1c(C(C)(C)CC#N)ccc([N-]C(C)C)c1C(C)=O,N,344.9
[CH2-]C(=O)c1c(NC(C)C)ccc(C(C)(C)CC#N)c1NC,C,347.4
CNc1c(C(C)(C)[CH-]C#N)ccc(NC(C)C)c1C(C)=O,C,353.5